Electron affinities of radicals (computed, gas phase, 298.15 K, ±0.02 eV):

radical: anion; electron affinity (eV)
- [CH2]C(=O)CNOC(C)=O: [CH2-]C(=O)CNOC(C)=O; 2.339
- CC(=O)C[N]OC(C)=O: CC(=O)C[N-]OC(C)=O; 1.798
- [CH2]C(=O)ONCC(C)=O: [CH2-]C(=O)ONCC(C)=O; 2.309
- [NH]N1CCC(C(F)(F)F)CC1: [NH-]N1CCC(C(F)(F)F)CC1; 0.457
- [CH2]C(=O)ONCCF: [CH2-]C(=O)ONCCF; 2.235
- CC(=O)O[N]CCF: CC(=O)O[N-]CCF; 1.592
- [C]#CCCC(C)C(=O)O: [C-]#CCCC(C)C(=O)O; 3.601
- C#CCC[C](C)C(=O)O: C#CCC[C-](C)C(=O)O; 1.634
- C#CCCC(C)C([O])=O: C#CCCC(C)C(=O)[O-]; 3.562
- [C]#CC1COC(=O)C1Cl: [C-]#CC1COC(=O)C1Cl; 3.659
- C#CC1COC(=O)[C]1Cl: C#CC1COC(=O)[C-]1Cl; 2.260